Computed positions (Å), relaxed molecules. Atoms in no particular order

{"atoms": ["C", "H", "H", "C", "H", "H", "C", "H", "H", "H", "C", "H", "C", "H", "N", "H", "C", "C", "H"],
 "positions": [[-1.13, -0.084, 1.628], [0.005, 1.58, -3.414], [-2.162, 0.248, 1.63], [-0.328, 0.35, 0.425], [0.466, 1.937, -1.659], [-1.137, -0.436, -2.781], [1.153, 0.135, 0.611], [0.347, -1.206, 2.631], [1.502, -1.194, -0.983], [-1.317, -1.137, 3.436], [1.915, -0.651, -0.145], [-1.105, -1.259, -0.646], [-0.682, 0.185, -2.021], [1.598, 0.686, 1.432], [-0.907, -0.279, -0.739], [-0.489, 1.427, 0.304], [-0.674, -0.85, 2.616], [-0.032, 1.301, -2.374], [2.972, -0.754, 0.047]]}

Bonds of each atom but hydrogen, with their lengths:
C1: H3 1.084, C4 1.510, C17 1.331
C4: C1 1.510, C7 1.508, N15 1.444, H16 1.096
C7: C4 1.508, C11 1.330, H14 1.084
C11: C7 1.330, H9 1.081, H19 1.079
C13: H6 1.082, N15 1.382, C18 1.339
N15: C4 1.444, H12 1.004, C13 1.382
C17: C1 1.331, H8 1.081, H10 1.081
C18: H2 1.077, H5 1.079, C13 1.339

Double bonds: C1=C17, C7=C11, C13=C18

SMILES: C=CNC(C=C)C=C

Atoms in the order of the SMILES: C18, C13, N15, C4, C7, C11, C1, C17

---

{"atoms": ["C", "H", "O", "N", "C", "O", "F", "C", "H", "C", "O", "F", "H", "C", "H", "H"],
 "positions": [[-0.423, -1.438, 0.698], [-1.697, -1.721, 2.033], [-0.957, -1.12, 1.885], [1.314, -0.785, -0.946], [0.754, -0.547, 0.376], [-0.784, -2.353, 0.012], [-1.275, 1.873, 1.155], [0.504, 0.927, -0.063], [1.424, -1.662, -1.43], [1.012, 0.454, -1.443], [1.1, 0.961, -2.525], [-1.774, 0.558, -0.518], [1.169, 1.642, 0.415], [-0.887, 1.492, -0.087], [1.476, -0.634, 1.188], [-0.957, 2.354, -0.749]]}

Bonds of each atom but hydrogen, with their lengths:
C1: O3 1.340, C5 1.511, O6 1.199
O3: C1 1.340, H2 0.965
N4: C5 1.455, H9 1.008, C10 1.369
C5: C1 1.511, N4 1.455, C8 1.558, H15 1.090
O6: C1 1.199
F7: C14 1.356
C8: C5 1.558, C10 1.545, H13 1.087, C14 1.502
C10: N4 1.369, C8 1.545, O11 1.198
O11: C10 1.198
F12: C14 1.358
C14: F7 1.356, C8 1.502, F12 1.358, H16 1.089

Double bonds: C1=O6, C10=O11

SMILES: O=C(O)[C@H]1NC(=O)[C@H]1C(F)F

Atoms in the order of the SMILES: O6, C1, O3, C5, N4, C10, O11, C8, C14, F7, F12

---

{"atoms": ["C", "N", "C", "Br", "C", "H", "C", "H", "H", "H", "C", "C", "N", "H"],
 "positions": [[-1.559, -1.368, 0.241], [-1.302, -0.133, 0.682], [1.244, 2.441, 0.449], [1.727, -2.239, -2.054], [-0.696, -2.067, -0.585], [1.994, 1.999, -0.191], [-0.15, 0.411, 0.283], [-2.492, -1.809, 0.564], [1.41, 3.437, 0.829], [-0.907, -3.063, -0.938], [0.135, 1.767, 0.764], [0.469, -1.389, -0.929], [0.757, -0.178, -0.518], [-0.627, 2.191, 1.403]]}

Bonds of each atom but hydrogen, with their lengths:
C1: N2 1.336, C5 1.384, H8 1.081
N2: C1 1.336, C7 1.335
C3: H6 1.080, H9 1.079, C11 1.335
Br4: C12 1.890
C5: C1 1.384, H10 1.078, C12 1.391
C7: N2 1.335, C11 1.467, N13 1.346
C11: C3 1.335, C7 1.467, H14 1.081
C12: Br4 1.890, C5 1.391, N13 1.311
N13: C7 1.346, C12 1.311

Double bond: C3=C11
Aromatic bonds: C1:N2, C1:C5, N2:C7, C5:C12, C7:N13, C12:N13

SMILES: C=Cc1nccc(Br)n1

Atoms in the order of the SMILES: C3, C11, C7, N2, C1, C5, C12, Br4, N13

---

{"atoms": ["C", "O", "H", "H", "H", "H", "C", "C", "C", "H", "H", "C", "H", "Cl", "C", "O", "C", "N", "C", "H", "H", "H", "C", "C"],
 "positions": [[1.071, -1.401, -1.008], [-2.897, 0.378, 2.707], [0.082, 1.667, -2.023], [0.119, 1.02, 3.383], [-1.579, -1.552, -1.397], [2.535, 1.956, -2.222], [-1.677, 0.492, 2.518], [-1.809, -0.199, 0.191], [2.958, -0.031, -1.546], [0.016, 0.318, 1.112], [-1.277, 1.117, 4.409], [0.743, 0.848, -1.767], [-3.371, -0.121, 1.203], [4.673, 0.173, -1.678], [0.202, -0.359, -1.331], [-3.128, -0.357, 0.269], [-1.281, -0.525, -1.175], [-0.864, 0.89, 3.524], [-1.05, 0.208, 1.235], [-1.816, 0.107, -1.887], [0.667, -2.346, -0.666], [3.119, -2.055, -0.861], [2.447, -1.246, -1.11], [2.117, 1.021, -1.879]]}

Bonds of each atom but hydrogen, with their lengths:
C1: C15 1.395, H21 1.083, C23 1.388
O2: C7 1.240
C7: O2 1.240, N18 1.353, C19 1.456
C8: O16 1.331, C17 1.500, C19 1.353
C9: Cl14 1.732, C23 1.388, C24 1.387
C12: H3 1.083, C15 1.393, C24 1.389
Cl14: C9 1.732
C15: C1 1.395, C12 1.393, C17 1.500
O16: C8 1.331, H13 0.994
C17: H5 1.092, C8 1.500, C15 1.500, H20 1.092
N18: H4 1.002, C7 1.353, H11 1.003
C19: C7 1.456, C8 1.353, H10 1.079
C23: C1 1.388, C9 1.388, H22 1.081
C24: H6 1.080, C9 1.387, C12 1.389

Double bonds: O2=C7, C8=C19
Aromatic bonds: C1:C15, C1:C23, C9:C23, C9:C24, C12:C15, C12:C24

C19=C8 Z: C7 and O16 on the same side

SMILES: NC(=O)/C=C(\O)Cc1ccc(Cl)cc1

Atoms in the order of the SMILES: N18, C7, O2, C19, C8, O16, C17, C15, C1, C23, C9, Cl14, C24, C12

---

{"atoms": ["C", "H", "H", "H", "C", "C", "H", "H", "C", "N", "C", "N", "H", "H", "H", "H", "C", "N", "C", "H", "C", "H", "H", "C", "H", "H", "C", "H", "H", "C", "C", "C", "H"],
 "positions": [[1.994, -0.162, 1.661], [-0.807, 1.749, 1.33], [-1.545, 2.351, -0.997], [0.097, 2.835, -1.393], [2.499, -1.171, 2.471], [-1.738, 0.287, -2.859], [0.905, 0.557, -0.885], [0.16, 1.204, -3.256], [-0.065, 0.881, -0.494], [0.583, -2.198, -1.871], [0.147, 1.389, 0.935], [1.199, -2.976, -1.318], [-2.733, 0.586, -2.516], [2.111, -2.485, 4.126], [-1.842, -0.099, -3.873], [-0.171, -1.604, 4.505], [-1.012, -0.316, -0.527], [0.003, -1.355, -2.554], [-0.593, 1.988, -1.402], [-0.634, -1.122, 0.106], [0.705, 0.337, 1.856], [-1.981, -1.636, -1.926], [-1.063, 0.183, 3.056], [1.72, -1.698, 3.497], [3.498, -1.549, 2.3], [0.821, 2.247, 0.901], [-0.062, -0.195, 2.891], [-1.206, 2.287, -3.453], [2.608, 0.242, 0.865], [-0.803, 1.491, -2.828], [-1.248, -0.824, -1.944], [0.44, -1.204, 3.708], [-1.981, -0.019, -0.109]]}

Bonds of each atom but hydrogen, with their lengths:
C1: C5 1.389, C21 1.396, H29 1.083
C5: C1 1.389, C24 1.392, H25 1.082
C6: H13 1.094, H15 1.090, C30 1.525, C31 1.520
C9: H7 1.095, C11 1.531, C17 1.527, C19 1.526
N10: N12 1.136, N18 1.230
C11: H2 1.093, C9 1.531, C21 1.505, H26 1.092
N12: N10 1.136
C17: C9 1.527, H20 1.092, C31 1.524, H33 1.096
N18: N10 1.230, C31 1.490
C19: H3 1.096, H4 1.093, C9 1.526, C30 1.525
C21: C1 1.396, C11 1.505, C27 1.394
C24: C5 1.392, H14 1.081, C32 1.388
C27: C21 1.394, H23 1.083, C32 1.392
C30: C6 1.525, H8 1.092, C19 1.525, H28 1.089
C31: C6 1.520, C17 1.524, N18 1.490, H22 1.094
C32: H16 1.081, C24 1.388, C27 1.392

Double bonds: N10=N12, N10=N18
Aromatic bonds: C1:C5, C1:C21, C5:C24, C21:C27, C24:C32, C27:C32

C9 [C@@H]: H7, C11, C17 clockwise seen from C19

SMILES: [N-]=[N+]=N[C@@H]1CCC[C@@H](Cc2ccccc2)C1

Atoms in the order of the SMILES: N12, N10, N18, C31, C6, C30, C19, C9, C11, C21, C27, C32, C24, C5, C1, C17

---

{"atoms": ["H", "F", "H", "C", "H", "H", "C", "C", "Br", "C", "F", "F", "H", "H"],
 "positions": [[0.379, 2.323, 1.521], [1.283, -1.379, -1.671], [1.283, 0.786, -0.22], [0.3, -1.707, -0.824], [-0.885, -0.013, -1.202], [0.903, -0.047, 1.28], [-0.443, -0.497, -0.332], [-0.275, 1.675, 0.948], [-0.97, 2.79, -0.492], [0.463, 0.464, 0.421], [0.863, -2.392, 0.183], [-0.513, -2.551, -1.467], [-1.136, 1.403, 1.549], [-1.252, -0.854, 0.306]]}

Bonds of each atom but hydrogen, with their lengths:
F2: C4 1.338
C4: F2 1.338, C7 1.503, F11 1.342, F12 1.337
C7: C4 1.503, H5 1.089, C10 1.520, H14 1.090
C8: H1 1.084, Br9 1.949, C10 1.513, H13 1.085
Br9: C8 1.949
C10: H3 1.089, H6 1.092, C7 1.520, C8 1.513
F11: C4 1.342
F12: C4 1.337

SMILES: FC(F)(F)CCCBr

Atoms in the order of the SMILES: F12, C4, F2, F11, C7, C10, C8, Br9